**Reaction enthalpies from bond strengths (calculated, gas phase, 298.15 K, bond dissociation enthalpies in kJ/mol, machine-learned potential, ±2 kJ/mol)**

CC(=O)Oc1cscc1C(C)(C)C + C (methane) → Cc1cscc1C(C)(C)C + CC(=O)O (acetic acid): ΔH -30.9 kJ/mol
  broken: C-O in CC(=O)Oc1cscc1C(C)(C)C 417.0, C-H in C (methane) 438.0
  formed: C-C in Cc1cscc1C(C)(C)C 428.6, O-H in CC(=O)O (acetic acid) 457.3

Nc1ccc(-c2ncccn2)cc1 + N (ammonia) → NN (hydrazine) + c1ccc(-c2ncccn2)cc1: ΔH 143.3 kJ/mol
  broken: N-C in Nc1ccc(-c2ncccn2)cc1 439.8, N-H in N (ammonia) 448.6
  formed: N-N in NN (hydrazine) 273.5, C-H in c1ccc(-c2ncccn2)cc1 471.6